Enthalpies of isomers of C10H16NO3PS (calculated, gas phase, 298.15 K, ±0.7 kcal/mol)

{"isomer": "CP(C)c1cncc([C@H](CO)S(C)(=O)=O)c1", "relative_enthalpy_kcal_per_mol": 0.0}
{"isomer": "CP(C)c1cncc(S(C)(=O)=O)c1CCO", "relative_enthalpy_kcal_per_mol": 4.3}
{"isomer": "CO[C@]1(C#N)SCC[C@@]1(C(C)=O)[P@@](C)CO", "relative_enthalpy_kcal_per_mol": 16.8}